Isomers (calculated, isolated molecules, 298.15 K)

**C12H13NO3 (±0.7 kcal/mol)**

isomer: relative enthalpy (kcal/mol)
Nc1ccc(CC(=O)C(=O)C[C@@H]2CO2)cc1: 47.2
CC(=O)/C=N/OC(=O)Cc1ccc(C)cc1: 47.6
CC(=O)CC(=O)Nc1cccc(C(C)=O)c1: 0.0
C=Cc1cccc(NC(=O)COC(C)=O)c1: 9.4
CC(=O)Oc1ccc2cc(N(C)C)oc2c1: 22.3
O=[N+]([O-])c1ccc([C@@H]2CC[C@H]2[C@@H]2CO2)cc1: 118.1
COC(=O)[C@@H]1C[C@@H]1NC(=O)c1ccccc1: 17.9
O=C(O)CCC(=O)/N=C\Cc1ccccc1: 5.5
C=CCO[C@@H](C=C)c1ccc([N+](=O)[O-])cc1: 115.3
COc1ccc(C[C@@H](CC#N)C(=O)O)cc1: 13.7
O=C(C[C@@H]1CO1)O/N=C/Cc1ccccc1: 77.2
COCCC(=O)[C@@H](O)c1ccc(C#N)cc1: 34.7

**C13H18N4O5S2 (±0.3 kcal/mol)**

O=C(OC1CCC1)c1cc(S(=O)(=O)[C@@H]2CCNCS2)nn1/C=N\O: 0.0
O=C(OC1CCC1)c1cc(S(=O)(=O)[C@@H]2CCNCS2)nn1/C=N/O: 0.2

**C8H6O2S (±0.5 kcal/mol)**

C#Cc1ccc(C(=O)OC)s1: 19.7
Sc1ccc(-c2ccco2)o1: 12.9
Oc1ccc(-c2cccs2)o1: 0.0

**C8H11FN2 (±0.5 kcal/mol)**

CC[C@@H](C)c1cncc(F)n1: 8.6
CC(C)(C)c1cc(F)ncn1: 0.4
CC(C)(C)c1ccnc(F)n1: 0.0
CC(C)(C)c1cnc(F)nc1: 3.3
CC(C)(C)c1ccc(F)nn1: 26.8

**C9H18N2O2 (±0.2 kcal/mol)**

NN[C@@H]1CC[C@@]2(CCO)CCO[C@H]12: 15.2
NN[C@@H]1CC[C@]2(CCO)CCO[C@@H]12: 15.2
NN[C@@H]1CC[C@@]2(CCO)CCO[C@@H]12: 0.0
NN[C@@H]1CC[C@]2(CCO)CCO[C@H]12: 2.7

**C10H15BO2 (±0.6 kcal/mol)**

COc1ccc(CBCCO)cc1: 105.3
OB(O)[C@H]1C=C[C@H](C2CCC2)C=C1: 44.4
CC(C)[C@@H](B(O)O)c1ccccc1: 3.7
C=C[C@@H](C#CC)C[C@H](C=C)B(O)O: 72.0
CC(C)(C)c1ccc(B(O)O)cc1: 0.0
OB(O)CCCCc1ccccc1: 5.5
CC(C)(C)OB(O)c1ccccc1: 8.1